**Calculated conformers of C[S@@](=O)C[C@H](N)S(C)(=O)=O (gas phase, atoms numbered as in the SMILES, hydrogens last, ±0.4 kJ/mol)**

conformer: shape, energy above the lowest (kJ/mol)
1: C1-S2-C4-C5 -80°; S2-C4-C5-N6 -79°; C4-C5-N6-H17 64°; C4-C5-S7-C8 -175°; hydrogen bond N6-H···O3 2.23 Å, 0.00
2: C1-S2-C4-C5 -160°; S2-C4-C5-N6 -58°; C4-C5-N6-H17 75°; C4-C5-S7-C8 -173°, 2.30
3: C1-S2-C4-C5 -165°; S2-C4-C5-N6 -67°; C4-C5-N6-H17 163°; C4-C5-S7-C8 -170°, 5.39
4: C1-S2-C4-C5 -177°; S2-C4-C5-N6 -124°; C4-C5-N6-H17 -178°; C4-C5-S7-C8 -71°, 6.15
5: C1-S2-C4-C5 -163°; S2-C4-C5-N6 69°; C4-C5-N6-H17 -53°; C4-C5-S7-C8 76°; hydrogen bond N6-H···O3 2.12 Å, 6.38